Relaxed molecules: calculated positions (Å); atoms in the order of the SMILES, hydrogens last

atom,x (Å),y (Å),z (Å)
C1,0.787,3.327,1.812
C2,0.945,2.674,0.662
C3,1.439,1.266,0.541
C4,0.403,0.338,-0.081
C5,-0.863,0.149,0.750
C6,-1.550,-1.059,0.108
C7,-0.389,-1.918,-0.487
C8,-0.648,-2.159,-1.948
O9,-0.107,-1.606,-2.871
O10,-1.627,-3.073,-2.133
C11,0.887,-1.100,-0.257
H12,1.031,2.862,2.758
H13,0.414,4.341,1.839
H14,0.687,3.173,-0.268
H15,2.342,1.249,-0.075
H16,1.715,0.889,1.530
H17,0.120,0.727,-1.066
H18,-0.574,-0.080,1.780
H19,-1.500,1.031,0.776
H20,-2.218,-0.730,-0.690
H21,-2.152,-1.631,0.809
H22,-0.349,-2.891,-0.001
H23,-1.756,-3.137,-3.087
H24,1.364,-1.428,0.670
H25,1.600,-1.213,-1.071

SMILES: C=CC[C@@H]1CC[C@@H](C(=O)O)C1


atom,x (Å),y (Å),z (Å)
N1,-0.460,4.973,-2.534
C2,-0.554,3.977,-1.951
C3,-0.673,2.743,-1.231
C4,-1.419,2.692,-0.051
C5,-1.534,1.495,0.636
C6,-0.897,0.334,0.179
C7,-1.046,-0.908,0.945
C8,-0.115,-1.866,1.124
C9,1.268,-1.819,0.695
C10,2.100,-2.875,0.721
S11,1.586,-4.497,1.137
C12,-0.171,0.398,-1.016
C13,-0.055,1.589,-1.716
H14,-1.904,3.586,0.314
H15,-2.115,1.456,1.547
H16,-2.005,-1.043,1.431
H17,-0.407,-2.739,1.698
H18,1.674,-0.872,0.368
H19,3.135,-2.764,0.433
H20,2.812,-4.988,1.330
H21,0.278,-0.499,-1.415
H22,0.500,1.628,-2.642

SMILES: N#Cc1ccc(/C=C\C=C/S)cc1


atom,x (Å),y (Å),z (Å)
C1,-1.219,0.477,4.006
N2,-1.058,-0.143,2.707
C3,0.268,-0.650,2.447
C4,-1.828,0.376,1.690
C5,-1.627,0.463,0.351
C6,-0.475,0.153,-0.461
C7,-0.484,0.263,-1.806
C8,0.649,-0.016,-2.648
C9,0.817,0.036,-4.002
C10,2.167,-0.359,-4.262
C11,2.718,-0.622,-3.053
O12,1.812,-0.419,-2.057
H13,-2.269,0.708,4.173
H14,-0.643,1.406,4.099
H15,-0.888,-0.213,4.781
H16,0.632,-1.138,3.349
H17,0.979,0.139,2.172
H18,0.234,-1.387,1.650
H19,-2.783,0.734,2.055
H20,-2.486,0.836,-0.195
H21,0.448,-0.157,0.002
H22,-1.383,0.576,-2.323
H23,0.067,0.322,-4.718
H24,2.657,-0.439,-5.215
H25,3.693,-0.945,-2.741

SMILES: CN(C)/C=C\C=C\c1ccco1